## Bond dissociation enthalpy by substituent, computed (isolated molecules, 298.15 K, machine-learned potential, ±2 kJ/mol)

substituent: molecule; product; bond dissociation enthalpy (kJ/mol)
- acetyl: CC(=O)CN(C)C(=O)CC(N)=O; CC(=O)[CH]N(C)C(=O)CC(N)=O + [H]; 372.4
- methoxycarbonyl: COC(=O)CN(C)C(=O)CC(N)=O; COC(=O)[CH]N(C)C(=O)CC(N)=O + [H]; 373.6
- amino: CN(CN)C(=O)CC(N)=O; CN([CH]N)C(=O)CC(N)=O + [H]; 387.6
- nitro: CN(C[N+](=O)[O-])C(=O)CC(N)=O; CN([CH][N+](=O)[O-])C(=O)CC(N)=O + [H]; 395.9
- methoxy: COCN(C)C(=O)CC(N)=O; CO[CH]N(C)C(=O)CC(N)=O + [H]; 400.3
- benzyl: CN(CCc1ccccc1)C(=O)CC(N)=O; CN([CH]Cc1ccccc1)C(=O)CC(N)=O + [H]; 400.4
- methylsulfonyl: CN(CS(C)(=O)=O)C(=O)CC(N)=O; CN([CH]S(C)(=O)=O)C(=O)CC(N)=O + [H]; 403.8
- bromo: CN(CBr)C(=O)CC(N)=O; CN([CH]Br)C(=O)CC(N)=O + [H]; 405.6

- acetyl: CC(=O)CCC(C)C(C)=O; [CH2]C(C)=O + [CH2]C(C)C(C)=O; 360.4
- acetamido: CC(=O)NCCC(C)C(C)=O; [CH2]NC(C)=O + [CH2]C(C)C(C)=O; 362.8
- cyclopropyl: CC(=O)C(C)CCC1CC1; [CH2]C(C)C(C)=O + [CH2]C1CC1; 365.7
- hydroxy: CC(=O)C(C)CCO; [CH2]C(C)C(C)=O + [CH2]O; 372.1
- isopropyl: CC(=O)C(C)CCC(C)C; [CH2]C(C)C(C)=O + [CH2]C(C)C; 375.4
- tert-butyl: CC(=O)C(C)CCC(C)(C)C; [CH2]C(C)C(C)=O + [CH2]C(C)(C)C; 376.1
- fluoro: CC(=O)C(C)CCF; [CH2]C(C)C(C)=O + [CH2]F; 391.0
- trifluoromethyl: CC(=O)C(C)CCC(F)(F)F; [CH2]C(C)C(C)=O + [CH2]C(F)(F)F; 394.0

- cyclopropyl: CC(=O)OC(C)CCC1CC1; [CH2]C(CCC1CC1)OC(C)=O + [H]; 430.5
- ethynyl: C#CCCC(C)OC(C)=O; C#CCCC([CH2])OC(C)=O + [H]; 430.7
- ethyl: CCCCC(C)OC(C)=O; [CH2]C(CCCC)OC(C)=O + [H]; 430.7
- amino: CC(=O)OC(C)CCN; [CH2]C(CCN)OC(C)=O + [H]; 430.9
- bromo: CC(=O)OC(C)CCBr; [CH2]C(CCBr)OC(C)=O + [H]; 431.0
- acetoxy: CC(=O)OCCC(C)OC(C)=O; [CH2]C(CCOC(C)=O)OC(C)=O + [H]; 431.4
- acetyl: CC(=O)CCC(C)OC(C)=O; [CH2]C(CCC(C)=O)OC(C)=O + [H]; 431.5
- nitro: CC(=O)OC(C)CC[N+](=O)[O-]; [CH2]C(CC[N+](=O)[O-])OC(C)=O + [H]; 431.9